Bond dissociation enthalpy by substituent, calculated (gas phase, 298.15 K, from a machine-learned potential, ±0.5 kcal/mol):

{"substituent": "dimethylamino", "molecule": "CN(C)c1ccc(S(C)(=O)=O)s1", "product": "CN(C)c1c[c]c(S(C)(=O)=O)s1 + [H]", "bond_dissociation_enthalpy_kcal_per_mol": 116.6}
{"substituent": "benzyl", "molecule": "CS(=O)(=O)c1ccc(Cc2ccccc2)s1", "product": "CS(=O)(=O)c1[c]cc(Cc2ccccc2)s1 + [H]", "bond_dissociation_enthalpy_kcal_per_mol": 117.0}
{"substituent": "tert-butyl", "molecule": "CC(C)(C)c1ccc(S(C)(=O)=O)s1", "product": "CC(C)(C)c1c[c]c(S(C)(=O)=O)s1 + [H]", "bond_dissociation_enthalpy_kcal_per_mol": 117.1}
{"substituent": "hydroxy", "molecule": "CS(=O)(=O)c1ccc(O)s1", "product": "CS(=O)(=O)c1[c]cc(O)s1 + [H]", "bond_dissociation_enthalpy_kcal_per_mol": 117.1}
{"substituent": "phenyl", "molecule": "CS(=O)(=O)c1ccc(-c2ccccc2)s1", "product": "CS(=O)(=O)c1[c]cc(-c2ccccc2)s1 + [H]", "bond_dissociation_enthalpy_kcal_per_mol": 117.2}
{"substituent": "acetamido", "molecule": "CC(=O)Nc1ccc(S(C)(=O)=O)s1", "product": "CC(=O)Nc1c[c]c(S(C)(=O)=O)s1 + [H]", "bond_dissociation_enthalpy_kcal_per_mol": 117.2}
{"substituent": "H", "molecule": "2-methylsulfonylthiophene, CS(=O)(=O)c1cccs1", "product": "CS(=O)(=O)c1[c]ccs1 + [H]", "bond_dissociation_enthalpy_kcal_per_mol": 117.3}
{"substituent": "carbamoyl", "molecule": "CS(=O)(=O)c1ccc(C(N)=O)s1", "product": "CS(=O)(=O)c1[c]cc(C(N)=O)s1 + [H]", "bond_dissociation_enthalpy_kcal_per_mol": 117.4}